Reaction energies (computed, gas phase, 298.15 K, machine-learned potential, ±0.8 kcal/mol)

reaction: type | heat of reaction (kcal/mol)
COC(=O)c1cccc(S(=O)(=O)NCC#N)c1 + ClCl (chlorine) -> COC(=O)c1cccc(S(=O)(=O)NC(Cl)C#N)c1 + Cl (hydrogen chloride): chlorination of a saturated carbon | -24.3
COC(=O)c1cccc(S(=O)(=O)NCC#N)c1 + O[N+](=O)[O-] (nitric acid) -> COC(=O)c1cccc(S(=O)(=O)NCC#N)c1[N+](=O)[O-] + O (water): nitration of the aromatic ring with nitric acid | -18.3
FC(F)(F)OC1COC2CSCSC21 + ClCl (chlorine) -> FC(F)(F)OC1COC2CSC(Cl)SC21 + Cl (hydrogen chloride): chlorination of a saturated carbon | -26.0
FC(F)(F)OC1COC2CSCSC21 + ClCl (chlorine) -> FC(F)(F)OC1COC2C(Cl)SCSC12 + Cl (hydrogen chloride): chlorination of a saturated carbon | -27.4
CC(=O)CC(=O)C=CCF + O (water) -> CC(=O)CC(O)(O)C=CCF: hydration of the carbonyl group | -6.4
CC(=O)CC(=O)C=CCF + CN (methylamine) -> CN=C(C)CC(=O)C=CCF + O (water): imine formation with methylamine | -1.1